## Proton affinities of C#CCCCOC (computed, isolated molecules, 298.15 K, machine-learned potential, ±0.4 kcal/mol)

{"ion_formed": "C#CCCC[OH+]C", "atom": "O", "proton_affinity_kcal_per_mol": 203.3}